Tautomeric equilibria, calculated (gas phase, 298.15 K, ±0.018 eV)

tautomer A	tautomer B	ΔH (A to B) (eV)	ΔG (A to B) (eV)
C#CCC#CC=C(N)O	C#CCC#CCC(N)=O	-0.705	-0.718
C#CCC#CCC(=N)O	C#CCC#CCC(N)=O	-0.531	-0.544
C=CCC1=CC1=CO	C=CCC1=CC1C=O	-0.825	-0.837
NCC(O)=C1CCCC1	NCC(=O)C1CCCC1	-0.344	-0.375
N=CC(O)C1CCCC1	NCC(=O)C1CCCC1	-0.330	-0.356
NC=C(O)C1CCCC1	NCC(=O)C1CCCC1	-0.291	-0.312
C=CC(O)C(=O)C=N	C=CC(=O)C(=O)CN	-0.360	-0.391
CCC(=O)C(=O)C=N	C=CC(=O)C(=O)CN	0.155	0.145
CC=C(O)C(=O)C=N	C=CC(=O)C(=O)CN	0.137	0.106
C=CC(O)=C(O)C=N	C=CC(=O)C(=O)CN	-0.171	-0.240
C=CCNC(S)=C(O)O	C=CCNC(S)C(=O)O	-0.849	-0.854
C=CCNC(=S)C(O)O	C=CCNC(S)C(=O)O	-0.182	-0.188
C=CCN=C(S)C(O)O	C=CCNC(S)C(=O)O	-0.589	-0.597
OC(O)=CC(O)=C1CO1	O=C(O)CC(=O)C1CO1	-1.717	-1.684
O=C(O)C=C(O)C1CO1	O=C(O)CC(=O)C1CO1	0.128	0.098
O=C(C=C(O)O)C1CO1	O=C(O)CC(=O)C1CO1	-0.154	-0.191
O=C(O)CC(O)=C1CO1	O=C(O)CC(=O)C1CO1	-0.826	-0.815
N=C1CC=C(Br)S1	Nc1ccc(Br)s1	-0.312	-0.314
CCC=C(O)C=CCF	CCCC(=O)C=CCF	-0.388	-0.402
N=C(C=O)C(O)O	NC(C=O)C(=O)O	-1.011	-0.981
N=C(CO)C(=O)O	NC(C=O)C(=O)O	-0.196	-0.182
NC(=CO)C(=O)O	NC(C=O)C(=O)O	0.017	0.035
NC(C=O)=C(O)O	NC(C=O)C(=O)O	-0.230	-0.267
COC(C)=NO	COC(C)N=O	0.969	0.979
[O-][N+](O)=CC(F)F	O=[N+]([O-])CC(F)F	-0.548	-0.543